## Calculated tautomers (gas phase, 298.15 K, machine-learned potential, ±0.6 kcal/mol)

tautomer A: tautomer B; ΔH (A to B) (kcal/mol); ΔG (A to B) (kcal/mol)
CN(C)C1C=C(O)N(c2ccccc2)CC1: CN(C)C1CCN(c2ccccc2)C(=O)C1; -21.0; -20.6
CN(C)C1C=C(O)NCC1: CN(C)C1CCNC(=O)C1; -21.0; -20.9
CN(C)C1CCN=C(O)C1: CN(C)C1CCNC(=O)C1; -9.3; -9.3
CN(C)N1CCC(=C(O)O)CC1=O: CN(C)N1CCC(C(=O)O)CC1=O; -24.9; -24.0
CN(C)N1CCC(=C(O)O)C=C1O: CN(C)N1CCC(C(=O)O)CC1=O; -38.8; -38.9
CN(C)N1CCC(C(=O)O)C=C1O: CN(C)N1CCC(C(=O)O)CC1=O; -18.9; -19.5
CN(C)N1CCC(C(C)(C)C)C=C1O: CN(C)N1CCC(C(C)(C)C)CC1=O; -19.0; -19.8
CN(C)N1CCC(C(=N)O)C=C1O: CN(C)N1CCC(C(N)=O)CC1=O; -31.8; -32.4
CN(C)N1CCC(=C(N)O)C=C1O: CN(C)N1CCC(C(N)=O)CC1=O; -37.2; -37.7
CN(C)N1CCC(C(N)=O)C=C1O: CN(C)N1CCC(C(N)=O)CC1=O; -16.8; -17.1
CN(C)N1CCC(=C(N)O)CC1=O: CN(C)N1CCC(C(N)=O)CC1=O; -23.7; -23.4
CN(C)N1CCC(C=O)C=C1O: CN(C)N1CCC(C=O)CC1=O; -16.7; -17.7
CN(C)N1CCC(=CO)CC1=O: CN(C)N1CCC(C=O)CC1=O; -7.2; -7.3
CN(C)N1CCC(=CO)C=C1O: CN(C)N1CCC(C=O)CC1=O; -20.5; -21.5
CN(C)N1CCC(O)C=C1O: CN(C)N1CCC(O)CC1=O; -17.2; -17.3
CN(C)N1CCC(S(C)(=O)=O)C=C1O: CN(C)N1CCC(S(C)(=O)=O)CC1=O; -15.0; -15.9
CN(C)N1CCC(S)C=C1O: CN(C)N1CCC(S)CC1=O; -17.7; -18.4
CN(C)N1CCC(c2ccccc2)C=C1O: CN(C)N1CCC(c2ccccc2)CC1=O; -18.4; -19.3
CN1CCC(C#N)C=C1O: CN1CCC(C#N)CC1=O; -21.9; -22.2
CN1CCC(C(F)(F)F)C=C1O: CN1CCC(C(F)(F)F)CC1=O; -22.1; -22.8